Geometry (calculated, gas phase, Å, at the energy minimum):

**Cl[C@H]1SCC[C@H]1O[C@@H]1CN[C@H]2CNCCN[C@H]12, C11H20ClN3OS**

Rotational constants (GHz): 0.803, 0.201, 0.191

37
Cl[C@H]1SCC[C@H]1O[C@@H]1CN[C@H]2CNCCN[C@H]12 C11H20ClN3OS
O -0.0262 -1.1429 0.2728
C -0.2736 3.6057 0.7757
C 0.1321 1.0349 -0.6289
H -2.2802 2.8249 0.8414
C -0.2296 -3.2597 1.3890
H 0.1733 1.5818 -1.5747
Cl -0.9911 -2.3532 2.7434
N -1.1332 1.3278 0.0073
H 2.6306 -0.2139 0.6270
H -1.6618 3.1771 -0.7711
N 0.8320 3.7299 -0.1713
C 0.3044 -0.4466 -0.9266
H 0.8040 -3.4055 1.6834
C 1.9220 2.7678 -0.0315
H -0.6826 4.6030 0.9468
C -0.3616 -2.4887 0.0785
H 0.0426 3.2192 1.7539
H 1.1451 1.2236 1.2484
H 2.0120 -0.1540 -2.1962
N 2.4193 0.3473 -0.1848
C 1.4024 1.3544 0.1950
C 1.7993 -0.5284 -1.1918
H -1.6553 -4.7183 -1.2368
H -1.1733 0.8287 0.8874
H 2.6114 3.0169 0.7856
H 2.5016 2.7681 -0.9560
H 0.3377 -2.9622 -0.6243
H 2.1969 -1.5399 -1.1192
H 1.2075 4.6650 -0.1461
H -3.0495 -4.4946 -0.1701
H -2.4610 -2.2005 0.2927
H -1.9594 -2.3379 -1.3959
C -1.7923 -2.7219 -0.3911
C -1.4021 2.7461 0.1983
H -0.3242 -0.7819 -1.7538
S -1.0080 -4.8443 1.0765
C -2.0094 -4.2277 -0.3327

**Cl[C@H]1c2[nH]nnc2O[C@H]1C[C@H]1COCc2ccc3nnccc3c21, C16H14ClN5O2**

Rotational constants (GHz): 0.330, 0.170, 0.126

38
Cl[C@H]1c2[nH]nnc2O[C@H]1C[C@H]1COCc2ccc3nnccc3c21 C16H14ClN5O2
C 0.9898 0.6010 -2.4723
H 1.6856 -1.7427 2.3331
H 1.0782 3.4626 0.0058
H -2.1425 0.0980 0.2339
C 2.0589 1.6632 -2.5050
N -2.9647 -2.3591 -1.9269
C 0.9002 2.7579 -0.8039
C 0.0118 -1.2009 3.6471
N -0.3626 -1.7684 4.8124
H -0.1136 -1.9401 -4.4779
O 2.1731 2.4073 -1.3150
C -2.9965 -1.5085 -0.8700
H 1.6780 -0.2173 -4.3506
C 0.9938 0.9387 0.8819
C -2.0584 -0.5350 -0.6369
H 0.3019 3.2517 -1.5781
H -3.8326 -1.6568 -0.2023
C 0.9280 -0.2951 -3.5732
H 0.1213 -2.3994 5.4256
C -0.0504 -1.2402 -3.6578
C -1.0703 -0.4541 3.3062
C 0.3161 -0.1886 1.6082
C 0.1881 1.5105 -0.2973
C 0.0657 0.5429 -1.4543
H -0.8035 1.8011 0.0567
N -1.6218 -1.4045 5.1246
C -1.0397 -1.3065 -2.6448
H 1.8439 2.3353 -3.3473
C -0.9955 -0.4118 -1.5498
O -0.9237 0.3070 2.2018
H 3.0346 1.2123 -2.6841
C 1.1337 -0.9013 2.7374
H 0.0259 -0.9914 0.9240
Cl 2.3699 0.1403 3.5388
N -2.0070 -2.2539 -2.8015
H 1.9616 0.5921 0.5165
N -2.0665 -0.5821 4.1943
H 1.1893 1.7358 1.6005

**Cl[C@H]1c2[nH]nnc2O[C@H]1C[C@@H]1COCc2ccc3nnccc3c21, C16H14ClN5O2**

Rotational constants (GHz): 0.365, 0.143, 0.120

38
Cl[C@H]1c2[nH]nnc2O[C@H]1C[C@@H]1COCc2ccc3nnccc3c21 C16H14ClN5O2
H -1.6555 3.1843 2.0470
C -1.1279 -3.4317 -0.8100
H 3.1576 0.6162 0.2819
H 2.1482 1.8545 1.0443
C -1.6859 0.2604 3.3342
C -0.6217 1.2810 1.6887
H 2.5068 1.9383 -2.9558
H -0.5913 -1.8604 0.5296
C 1.1948 -1.8044 -3.7276
O 2.2914 2.0245 -0.9573
H 3.7173 1.0185 -2.0540
C -1.9045 2.1310 1.9791
Cl -3.1765 2.0211 0.7048
C -0.2894 1.0126 0.2458
C 1.9002 -0.6567 -3.5184
H 1.1160 -0.4877 0.8901
C 2.2292 1.1907 0.1847
C 1.0364 0.2508 0.0886
H -1.1109 0.4506 -0.1966
N -2.1595 -0.4650 4.3578
H 0.1902 1.8079 2.1988
H -3.9475 2.0631 4.4888
C 0.3931 -2.3304 -2.6814
C 1.8412 0.0231 -2.2707
N -3.2474 1.4020 4.2046
C 1.0843 -0.4675 -1.2367
N -0.2888 -3.4788 -2.9483
H -0.2210 1.9595 -0.2942
N -3.1255 0.2528 4.8973
C -0.4740 -2.2768 -0.4619
N -1.0381 -4.0186 -2.0303
C -2.3290 1.4513 3.2173
C 0.3364 -1.6679 -1.4353
H 1.2176 -2.3366 -4.6672
H 2.5134 -0.2431 -4.3093
C 2.6516 1.2806 -2.1000
O -0.7634 0.0027 2.3839
H -1.7677 -3.9516 -0.1123